# Calculated conformers of COc1cnnc(C(=O)N[C@]23CCC[C@@H]2CCCCNC3)c1O (gas phase, atoms numbered as in the SMILES, hydrogens last, ±0.1 kcal/mol)

conformer: shape | energy above the lowest (kcal/mol)
1: C1-O2-C3-C4 0°; N6-C7-C8-O9 176°; C7-C8-N10-C11 175°; C8-N10-C11-C12 54°; C7-C22-O23-H47 2°; hydrogen bond O23-H···O9 1.67 Å | 0.00
2: C1-O2-C3-C4 1°; N6-C7-C8-O9 -178°; C7-C8-N10-C11 -176°; C8-N10-C11-C12 -64°; C7-C22-O23-H47 -1°; hydrogen bond N10-H···N6 2.14 Å; hydrogen bond O23-H···O9 1.67 Å | 0.76
3: C1-O2-C3-C4 -147°; N6-C7-C8-O9 -179°; C7-C8-N10-C11 -179°; C8-N10-C11-C12 -171°; C7-C22-O23-H47 1°; hydrogen bond N10-H···N6 2.09 Å; hydrogen bond O23-H···O9 1.64 Å | 2.15
4: C1-O2-C3-C4 -149°; N6-C7-C8-O9 -179°; C7-C8-N10-C11 -175°; C8-N10-C11-C12 -67°; C7-C22-O23-H47 1°; hydrogen bond N10-H···N6 2.11 Å; hydrogen bond O23-H···O9 1.64 Å | 2.73
5: C1-O2-C3-C4 0°; N6-C7-C8-O9 179°; C7-C8-N10-C11 179°; C8-N10-C11-C12 -66°; C7-C22-O23-H47 0°; hydrogen bond O23-H···O9 1.68 Å | 4.01